# Conformers, calculated (gas phase, atoms numbered as in the SMILES, hydrogens last, machine-learned potential, ±0.004 eV)

## C/C(=C\S)[Si](C)(C)C

conformer: shape, ΔE (eV)
- 1: C2-C3-S4-H13 172°; C1-C2-Si5-C6 57°, 0.000
- 2: C2-C3-S4-H13 0°; C1-C2-Si5-C6 179°, 0.005

## C/C(=C/S)c1ccc(C)cc1

- 1: C2-C3-S4-H16 0°; C1-C2-C5-C6 89°, 0.000
- 2: C2-C3-S4-H16 -163°; C1-C2-C5-C6 129°, 0.005

## C/C(=C\S)c1ccc(C)cc1

- 1: C2-C3-S4-H16 172°; C1-C2-C5-C6 29°, 0.000
- 2: C2-C3-S4-H16 -3°; C1-C2-C5-C6 36°, 0.034
- 3: C2-C3-S4-H16 11°; C1-C2-C5-C6 -33°, 0.035

## C/C(=C/[N+](=O)[O-])C(C)C

- 1: C2-C3-N4-O5 27°; C1-C2-C7-C8 85°, 0.000
- 2: C2-C3-N4-O5 149°; C1-C2-C7-C8 131°, 0.121

## C/C(=C\[N+](=O)[O-])C(C)C

- 1: C2-C3-N4-O5 -12°; C1-C2-C7-C8 58°, 0.000
- 2: C2-C3-N4-O5 -169°; C1-C2-C7-C8 170°, 0.006

## C/C(=C/[N+](=O)[O-])[S@@](C)=O

- 1: C2-C3-N4-O5 -13°; C1-C2-S7-C8 -98°, 0.000
- 2: C2-C3-N4-O5 58°; C1-C2-S7-C8 93°, 0.284